## Calculated geometry and vibrations of C=C[C@@H]1CC[C@H](SC)CC1, C9H16S (isolated molecules, Å, at the energy minimum)

Harmonic vibrations (cm^-1): 43, 69, 79, 165, 173, 184, 240, 268, 324, 348, 363, 435, 467, 498, 586, 676, 726, 749, 794, 823, 889, 920, 933, 948, 958, 974, 984, 1012, 1022, 1052, 1089, 1095, 1104, 1168, 1172, 1208, 1237, 1278, 1298, 1321, 1326, 1330, 1344, 1356, 1371, 1382, 1391, 1400, 1465, 1473, 1484, 1488, 1491, 1495, 1502, 1692, 3002, 3012, 3020, 3029, 3034, 3040, 3044, 3076, 3080, 3084, 3086, 3126, 3128, 3142, 3142, 3232
Zero-point energy: 609.7 kJ/mol
Entropy at 298.15 K (vibrations below 60 cm^-1 counted as 60): 434.6 J/(mol K)
Rotational constants (GHz): 2.477, 0.601, 0.576

26
C=C[C@@H]1CC[C@H](SC)CC1
H -2.1197 -1.0041 0.3835
H 2.1212 0.7315 -4.3075
C -0.5224 -0.4790 -0.9727
H 2.0088 -0.5476 -2.2421
H -0.0952 1.5596 -1.4918
C -1.1542 -2.2520 2.7647
H 1.8961 0.0767 0.2725
H 0.8296 1.8908 -3.6737
H 0.0355 -1.3973 -0.7716
H -1.7844 -2.6067 1.9524
C 1.2751 0.9464 0.0390
H -2.0512 0.6994 -0.0242
S 0.2423 -1.2941 2.1549
C -0.6487 0.1447 1.4826
H -0.7431 -3.1119 3.2882
C 1.4476 1.0168 -3.5123
C 1.3761 0.3259 -2.3755
H 1.9534 1.7823 -0.1382
H 0.9441 1.4544 2.1174
H -1.7461 -1.6629 3.4632
C -1.4334 -0.1739 0.2108
H -1.3369 0.4632 2.2687
H -0.2045 2.1722 0.9942
H -1.1206 -0.6533 -1.8682
C 0.4710 0.6574 -1.2317
C 0.3594 1.2615 1.2175